Computed bonds broken and formed (isolated molecules, 298.15 K, bond dissociation enthalpies in kJ/mol, from a machine-learned potential, ±2 kJ/mol)

CC(=O)C1CC(=O)N(CN)C1 + OO (hydrogen peroxide) -> NCN1CC(O)CC1=O + CC(=O)O (acetic acid): ΔH -301 kJ/mol
  broken: C-C in CC(=O)C1CC(=O)N(CN)C1 339, O-O in OO (hydrogen peroxide) 210
  formed: C-O in NCN1CC(O)CC1=O 393, C-O in CC(=O)O (acetic acid) 457

CC(=O)C1CC(=O)N(S(C)(=O)=O)C1 + CCl (chloromethane) -> C (methane) + CS(=O)(=O)N1CC(C(=O)CCl)CC1=O: ΔH 1 kJ/mol
  broken: H-C in CC(=O)C1CC(=O)N(S(C)(=O)=O)C1 404, C-Cl in CCl (chloromethane) 350
  formed: H-C in C (methane) 438, C-Cl in CS(=O)(=O)N1CC(C(=O)CCl)CC1=O 315